## Reaction enthalpies from bond strengths (computed, isolated molecules, 298.15 K, bond dissociation enthalpies in kJ/mol, ±2 kJ/mol)

N#CCCCF + ClCl -> N#CCC(Cl)CF + Cl
Broken: C-H in N#CCCCF 427.2, Cl-Cl in ClCl 242.0
Formed: C-Cl in N#CCC(Cl)CF 353.2, H-Cl in Cl 431.1
ΔH = 669.2 - 784.3 = -115.1 kJ/mol

NC(=O)CCCC1CC1 + N -> NCC(N)=O + CCC1CC1
Broken: C-C in NC(=O)CCCC1CC1 362.0, N-H in N 448.6
Formed: C-N in NCC(N)=O 352.4, C-H in CCC1CC1 424.2
ΔH = 810.6 - 776.6 = 34.0 kJ/mol